## Binding of pairs of molecules (computed, gas phase, best geometry found, against the relaxed molecules far apart, from a machine-learned potential, ±0.1 kcal/mol)

pair,energy gained on contact (kcal/mol)
hydrogen bromide (Br) with tetrahydrofuran (C1CCOC1),7.9
methyl formate (COC=O) with neopentane (CC(C)(C)C),2.3
water (O) with neopentane (CC(C)(C)C),1.5
NC(=S)CO with methanethiol (CS),7.8
fluoromethane (CF) with cyclopentadiene (C1=CCC=C1),2.8
C/N=C(/C)CCl with phenol (Oc1ccccc1),10.5
NCCO[SiH2]O with acetamide (CC(N)=O),12.9
[C-]#[N+]C[SiH3] with water (O),4.9
O=C[C@@H]1CC1=O with thiophene (c1ccsc1),3.7
N#CNC(N)=S with toluene (Cc1ccccc1),8.5
CO[SiH2]C(=O)O with acetaldehyde (CC=O),8.4
hydrogen bromide (Br) with furan (c1ccoc1),3.4